# Calculated tautomers (gas phase, 298.15 K, ±1.5 kJ/mol)

tautomer A,tautomer B,ΔH (A to B) (kJ/mol),ΔG (A to B) (kJ/mol)
Oc1cncc(O)c1,O=C1C=NCC(=O)C1,59,54
Oc1cncc(O)c1,O=C1C=NCC(O)=C1,55,52
Oc1cncc(O)c1,O=C1C=NC=C(O)C1,79,74
Oc1cncc(O)c1,O=C1C=C(O)C=NC1,59,54